## Conformers, computed (gas phase, atoms numbered as in the SMILES, hydrogens last, ±0.4 kJ/mol)

### O=CC[C@H](Br)CC(F)F

| conformer | shape | ΔE (kJ/mol) |
| --- | --- | --- |
| 1 | O1-C2-C3-C4 4°; C2-C3-C4-Br5 -168°; C3-C4-C6-C7 -177°; C4-C6-C7-F8 60° | 0.0 |
| 2 | O1-C2-C3-C4 8°; C2-C3-C4-Br5 -172°; C3-C4-C6-C7 58°; C4-C6-C7-F8 173° | 0.7 |

### CSC[C@H](N)CC(N)=O

| conformer | shape | ΔE (kJ/mol) |
| --- | --- | --- |
| 1 | C1-S2-C3-C4 -74°; S2-C3-C4-N5 -58°; C3-C4-N5-H16 -62°; C3-C4-C6-C7 -165°; C4-C6-C7-N8 -34°; hydrogen bond N8-H···N5 2.05 Å | 0.0 |
| 2 | C1-S2-C3-C4 -68°; S2-C3-C4-N5 -61°; C3-C4-N5-H16 168°; C3-C4-C6-C7 -178°; C4-C6-C7-N8 -166° | 3.6 |
| 3 | C1-S2-C3-C4 -97°; S2-C3-C4-N5 -171°; C3-C4-N5-H16 54°; C3-C4-C6-C7 55°; C4-C6-C7-N8 43°; hydrogen bond N8-H···N5 2.05 Å | 4.5 |
| 4 | C1-S2-C3-C4 102°; S2-C3-C4-N5 -57°; C3-C4-N5-H16 57°; C3-C4-C6-C7 54°; C4-C6-C7-N8 47°; hydrogen bond N8-H···N5 2.06 Å | 4.9 |
| 5 | C1-S2-C3-C4 177°; S2-C3-C4-N5 -60°; C3-C4-N5-H16 -59°; C3-C4-C6-C7 -165°; C4-C6-C7-N8 -35°; hydrogen bond N8-H···N5 2.05 Å | 5.6 |

### O=C[C@H]1CN(Br)CCO1

| conformer | shape | ΔE (kJ/mol) |
| --- | --- | --- |
| 1 | O1-C2-C3-C4 46°; C2 on C3 equatorial; Br6 on N5 equatorial | 0.0 |
| 2 | O1-C2-C3-C4 44°; C2 on C3 axial; Br6 on N5 equatorial | 5.3 |
| 3 | O1-C2-C3-C4 45°; C2 on C3 equatorial; Br6 on N5 axial | 5.9 |
| 4 | O1-C2-C3-C4 -117°; C2 on C3 equatorial; Br6 on N5 axial | 15.9 |
| 5 | O1-C2-C3-C4 51° | 32.0 |